Conformers (calculated, gas phase, atoms numbered as in the SMILES, hydrogens last, from a machine-learned potential, ±0.1 kcal/mol)

**CN1[C@H](F)C[C@@H]2N[C@H](C(=O)Cl)C[C@H]21**

conformer: shape, energy above the lowest (kcal/mol)
1: N7-C8-C9-O10 -14°; hydrogen bond N7-H···O10 2.25 Å, 0.00
2: N7-C8-C9-O10 -114°, 0.58
3: N7-C8-C9-O10 123°, 1.39
4: N7-C8-C9-O10 -13°; hydrogen bond N7-H···O10 2.24 Å, 5.17
5: N7-C8-C9-O10 -115°, 5.56

**CN1[C@H](F)C[C@@H]2N[C@@H](C(=O)Cl)C[C@H]21**

1: N7-C8-C9-O10 4°, 0.00
2: N7-C8-C9-O10 -140°, 2.68
3: N7-C8-C9-O10 133°, 2.72
4: N7-C8-C9-O10 5°, 4.75
5: N7-C8-C9-O10 115°, 7.07

**CC(=O)NC(=O)CCC(=O)C(C)=O**

1: C1-C2-N4-C5 0°; C2-N4-C5-O6 1°; N4-C5-C7-C8 168°; C5-C7-C8-C9 -66°; C7-C8-C9-O10 -10°, 0.00
2: C1-C2-N4-C5 0°; C2-N4-C5-O6 -1°; N4-C5-C7-C8 -175°; C5-C7-C8-C9 65°; C7-C8-C9-O10 20°, 0.01
3: C1-C2-N4-C5 -180°; C2-N4-C5-O6 178°; N4-C5-C7-C8 -178°; C5-C7-C8-C9 66°; C7-C8-C9-O10 18°, 0.18
4: C1-C2-N4-C5 0°; C2-N4-C5-O6 -2°; N4-C5-C7-C8 157°; C5-C7-C8-C9 47°; C7-C8-C9-O10 -145°, 0.44
5: C1-C2-N4-C5 5°; C2-N4-C5-O6 0°; N4-C5-C7-C8 -84°; C5-C7-C8-C9 82°; C7-C8-C9-O10 1°; hydrogen bond N4-H···O10 2.13 Å, 0.95

**O=C(Cc1ccns1)[C@]12CCNCC[C@H]1CCCCOC2**

1: O1-C2-C3-C4 75°; C2-C3-C4-C5 -58°; O1-C2-C9-C10 0°, 0.00
2: O1-C2-C3-C4 -15°; C2-C3-C4-C5 -97°; O1-C2-C9-C10 -8°, 1.30
3: O1-C2-C3-C4 87°; C2-C3-C4-C5 -51°; O1-C2-C9-C10 -21°, 2.27
4: O1-C2-C3-C4 89°; C2-C3-C4-C5 126°; O1-C2-C9-C10 -19°, 3.16
5: O1-C2-C3-C4 -85°; C2-C3-C4-C5 49°; O1-C2-C9-C10 -141°, 3.23

**CC(=O)CO[C@](F)(c1ncccc1Cl)C1CCCCCC1**

1: C1-C2-C4-O5 23°; C2-C4-O5-C6 121°; C4-O5-C6-F7 60°; O5-C6-C8-N9 -14°; O5-C6-C15-C16 63°, 0.00
2: C1-C2-C4-O5 -13°; C2-C4-O5-C6 150°; C4-O5-C6-F7 59°; O5-C6-C8-N9 -41°; O5-C6-C15-C16 -51°, 2.15
3: C1-C2-C4-O5 15°; C2-C4-O5-C6 169°; C4-O5-C6-F7 53°; O5-C6-C8-N9 158°; O5-C6-C15-C16 71°, 2.37
4: C1-C2-C4-O5 177°; C2-C4-O5-C6 -178°; C4-O5-C6-F7 61°; O5-C6-C8-N9 131°; O5-C6-C15-C16 172°, 3.47
5: C1-C2-C4-O5 -14°; C2-C4-O5-C6 -96°; C4-O5-C6-F7 54°; O5-C6-C8-N9 150°; O5-C6-C15-C16 62°, 3.48

**CCC/N=C/C1CCC1**

1: C1-C2-C3-N4 64°; C2-C3-N4-C5 -120°; N4-C5-C6-C7 130°, 0.00
2: C1-C2-C3-N4 178°; C2-C3-N4-C5 120°; N4-C5-C6-C7 3°, 0.40
3: C1-C2-C3-N4 176°; C2-C3-N4-C5 119°; N4-C5-C6-C7 -5°, 0.44
4: C1-C2-C3-N4 -176°; C2-C3-N4-C5 -119°; N4-C5-C6-C7 5°, 0.71
5: C1-C2-C3-N4 -63°; C2-C3-N4-C5 -123°; N4-C5-C6-C7 51°, 1.36